Calculated isomers (isolated molecules, 298.15 K):

C12H14O2 (±0.6 kcal/mol):

isomer: ΔH relative to the lowest isomer listed (kcal/mol)
- CC(=O)C[C@H](O)/C=C/c1ccccc1: 0.0
- CC(=O)C/C=C\[C@H](O)c1ccccc1: 4.8
- O=C[C@H](/C=C/c1ccccc1)CCO: 10.8
- O=C[C@H](/C=C/CCO)c1ccccc1: 12.6
- CC[C@H](C=O)/C=C\Oc1ccccc1: 16.8
- CO/C=C/[C@H](C=O)c1ccc(C)cc1: 18.8
- COC/C=C/[C@H](C=O)c1ccccc1: 25.1
- C=C(C)[C@H](O)/C=C\Oc1ccccc1: 26.1

C13H15NO4 (±0.3 kcal/mol):

- COC(=O)[C@H]1CC[C@@H](c2ccc([N+](=O)[O-])cc2)C1: 0.0
- COC(=O)[C@H]1CC[C@H](c2ccc([N+](=O)[O-])cc2)C1: 1.1